## Vibrations, computed (gas phase, harmonic)

### Cc1cc(C(=O)O)on1, C5H5NO3

Frequencies (harmonic, cm-1): 66, 123, 140, 160, 311, 324, 400, 512, 563, 651, 654, 657, 731, 783, 850, 951, 980, 1007, 1048, 1071, 1110, 1197, 1281, 1394, 1411, 1455, 1494, 1496, 1530, 1652, 1808, 3056, 3127, 3155, 3285, 3773
Zero-point energy: 2.740 eV
Entropy at 298.15 K (vibrations below 60 cm^-1 counted as 60): 372.7 J/(mol K)
Rotational constants (GHz): 4.684, 1.044, 0.858

### CC(=C=O)c1ccc(C(F)(F)F)cc1, C10H7F3O

Frequencies (harmonic, cm-1): 5, 44, 66, 97, 166, 169, 225, 235, 286, 301, 376, 407, 422, 431, 505, 523, 534, 585, 602, 644, 688, 720, 748, 795, 844, 850, 966, 971, 986, 1032, 1057, 1081, 1101, 1138, 1174, 1204, 1215, 1288, 1323, 1352, 1361, 1394, 1420, 1454, 1491, 1520, 1564, 1620, 1666, 2170, 3035, 3102, 3132, 3171, 3199, 3211, 3214
Zero-point energy: 4.022 eV
Entropy at 298.15 K (vibrations below 60 cm^-1 counted as 60): 465.8 J/(mol K)
Rotational constants (GHz): 1.806, 0.313, 0.281

### COC(=O)C(=O)S(C)(=O)=O, C4H6O5S

Frequencies (harmonic, cm-1): 14, 60, 106, 132, 144, 184, 202, 216, 274, 324, 334, 357, 457, 481, 545, 559, 747, 785, 819, 970, 973, 998, 1049, 1185, 1185, 1221, 1305, 1354, 1385, 1454, 1458, 1478, 1499, 1504, 1798, 1820, 3069, 3074, 3161, 3174, 3193, 3200
Zero-point energy: 2.991 eV
Entropy at 298.15 K (vibrations below 60 cm^-1 counted as 60): 437.5 J/(mol K)
Rotational constants (GHz): 2.011, 0.897, 0.718

### CN(CC(N)=O)[N+](=O)[O-], C3H7N3O3

Frequencies (harmonic, cm-1): 32, 79, 103, 155, 180, 294, 298, 368, 384, 474, 530, 590, 613, 665, 759, 793, 872, 887, 956, 1039, 1106, 1145, 1168, 1300, 1323, 1337, 1362, 1412, 1459, 1483, 1494, 1517, 1590, 1636, 1771, 3052, 3113, 3145, 3177, 3185, 3576, 3721
Zero-point energy: 3.356 eV
Entropy at 298.15 K (vibrations below 60 cm^-1 counted as 60): 397.3 J/(mol K)
Rotational constants (GHz): 2.747, 1.313, 1.060

### Nc1ccc(CC[C@@H](S)Br)cc1, C9H12BrNS

Frequencies (harmonic, cm-1): 26, 42, 46, 129, 130, 209, 220, 256, 270, 306, 323, 347, 404, 417, 434, 486, 550, 563, 624, 652, 734, 742, 775, 831, 832, 848, 871, 895, 955, 972, 975, 1029, 1035, 1094, 1117, 1143, 1168, 1199, 1213, 1220, 1238, 1305, 1311, 1335, 1355, 1374, 1389, 1471, 1476, 1494, 1560, 1632, 1657, 1675, 2709, 3030, 3048, 3085, 3101, 3134, 3161, 3168, 3180, 3184, 3568, 3671
Zero-point energy: 5.232 eV
Entropy at 298.15 K (vibrations below 60 cm^-1 counted as 60): 474.3 J/(mol K)
Rotational constants (GHz): 1.021, 0.296, 0.273